Bonds broken and formed (calculated, isolated molecules, 298.15 K, bond dissociation enthalpies in kcal/mol, machine-learned potential, ±0.5 kcal/mol):

CC(=O)CC(O)C=CF + S (hydrogen sulfide) -> CC(=O)CC(O)C=CS + F (hydrogen fluoride)
Broken: C-F in CC(=O)CC(O)C=CF 124.1, S-H in S (hydrogen sulfide) 90.9
Formed: C-S in CC(=O)CC(O)C=CS 87.2, F-H in F (hydrogen fluoride) 136.3
ΔH = 215.0 - 223.5 = -8.5 kcal/mol

CC(=O)CC(O)C=Cc1ccc([N+](=O)[O-])cc1 + Br (hydrogen bromide) -> CC(=O)CC(O)Br + C=Cc1ccc([N+](=O)[O-])cc1
Broken: C-C in CC(=O)CC(O)C=Cc1ccc([N+](=O)[O-])cc1 97.7, Br-H in Br (hydrogen bromide) 87.2
Formed: C-Br in CC(=O)CC(O)Br 69.0, C-H in C=Cc1ccc([N+](=O)[O-])cc1 111.0
ΔH = 184.9 - 180.0 = 4.9 kcal/mol

CC(=O)NC(O)C=CC=O + BrBr (bromine) -> CC(=O)NC(O)C=CBr + O=CBr
Broken: C-C in CC(=O)NC(O)C=CC=O 97.7, Br-Br in BrBr (bromine) 46.0
Formed: C-Br in CC(=O)NC(O)C=CBr 81.0, C-Br in O=CBr 67.7
ΔH = 143.7 - 148.7 = -5.0 kcal/mol